# Computed geometry (gas phase, Å, at the energy minimum)

## O=C(Cn1ncnn1)c1nncn1C(F)(F)F, C6H4F3N7O

21
O=C(Cn1ncnn1)c1nncn1C(F)(F)F C6H4F3N7O
O 0.4557 0.4333 -1.0633
C -0.1099 -0.0559 -0.1191
C -1.0312 -1.2621 -0.2255
N -1.0471 -1.7621 -1.5708
N -0.1083 -2.5593 -2.0555
C -0.4950 -2.6643 -3.3180
N -1.6129 -1.9569 -3.5841
N -1.9482 -1.3804 -2.4586
C 0.0292 0.4763 1.2519
N -0.5506 -0.0625 2.2922
N -0.2096 0.6744 3.4000
C 0.5678 1.6391 2.9938
N 0.7615 1.5739 1.6409
C 1.5589 2.4744 0.8579
F 2.5561 1.8420 0.2742
F 2.0608 3.3921 1.6759
F 0.8306 3.0799 -0.0574
H -0.7009 -2.0475 0.4493
H -2.0437 -0.9749 0.0488
H 0.0264 -3.2555 -4.0469
H 1.0104 2.3959 3.6142

Rotational constants (GHz): 1.038, 0.264, 0.228

## O=C(Cn1nnc(O)n1)c1ccncn1, C7H6N6O2

21
O=C(Cn1nnc(O)n1)c1ccncn1 C7H6N6O2
O 0.2013 1.3876 -0.6708
C -0.1432 0.2907 -0.3093
C 0.1219 -0.2299 1.0956
N 0.8847 0.7230 1.8515
N 0.3216 1.6371 2.6063
N 1.2999 2.3940 3.0520
C 2.4198 1.8826 2.5101
O 3.6384 2.3731 2.7248
N 2.2079 0.8288 1.7410
C -0.8755 -0.6424 -1.2269
C -1.1674 -0.2629 -2.5284
C -1.8453 -1.1952 -3.2998
N -2.2037 -2.3907 -2.8256
C -1.8725 -2.6435 -1.5601
N -1.2224 -1.8311 -0.7272
H 0.6634 -1.1709 1.0540
H -0.8211 -0.4014 1.6092
H 3.5384 3.1388 3.2985
H -0.8737 0.7062 -2.9007
H -2.1122 -0.9849 -4.3267
H -2.1602 -3.6089 -1.1674

Rotational constants (GHz): 2.328, 0.259, 0.250

## O=C(Cn1nnnc1/C(=N/O)B(O)O)Nc1nccs1, C7H8BN7O4S

28
O=C(Cn1nnnc1/C(=N/O)B(O)O)Nc1nccs1 C7H8BN7O4S
O -0.7642 -1.2663 2.6353
C -0.7036 -1.2886 1.4249
C -1.9728 -1.1666 0.5987
N -1.7671 -0.8652 -0.8033
N -1.9499 -1.8283 -1.7364
N -1.7288 -1.2911 -2.8830
N -1.4006 0.0129 -2.7389
C -1.4238 0.2702 -1.4418
C -1.1060 1.5798 -0.8730
N -1.0642 1.5829 0.4222
O -0.7745 2.7397 1.0587
B -0.8297 2.7793 -1.8765
O -0.8347 2.6360 -3.2073
O -0.5764 3.9940 -1.3009
N 0.4556 -1.4637 0.7377
C 1.7039 -1.5881 1.3324
N 2.7637 -1.7286 0.5927
C 3.8723 -1.8310 1.3979
C 3.6358 -1.7653 2.7341
S 1.9544 -1.5671 3.0378
H -2.5027 -2.1160 0.6339
H -2.5750 -0.3902 1.0581
H -0.6393 3.4463 0.3996
H -1.0150 1.7160 -3.4737
H -0.4056 4.6875 -1.9429
H 0.4639 -1.5154 -0.2682
H 4.8401 -1.9537 0.9400
H 4.3442 -1.8194 3.5421

Rotational constants (GHz): 0.476, 0.197, 0.178

## O=C(Cn1nnnc1/C(=N\O)B(O)O)Nc1nccs1, C7H8BN7O4S

28
O=C(Cn1nnnc1/C(=N\O)B(O)O)Nc1nccs1 C7H8BN7O4S
O 0.3744 -1.0226 0.0581
C -0.7276 -0.7521 0.4849
C -1.9429 -0.5553 -0.4058
N -1.5666 -0.4865 -1.7963
N -2.2215 -1.2861 -2.6647
N -1.6735 -1.1257 -3.8156
N -0.6510 -0.2507 -3.7325
C -0.5894 0.1510 -2.4729
C 0.4743 1.0711 -2.0443
N 0.3820 1.9683 -1.1335
O -0.8691 2.0181 -0.5149
B 1.8882 1.0606 -2.8014
O 2.0551 0.4240 -3.9720
O 2.9287 1.7271 -2.2507
N -0.9980 -0.6066 1.8093
C -0.0579 -0.7281 2.8256
N -0.4153 -0.5465 4.0617
C 0.6765 -0.7071 4.8812
C 1.8430 -1.0063 4.2529
S 1.6023 -1.1010 2.5522
H -2.6050 -1.4153 -0.3194
H -2.4775 0.3450 -0.1165
H -0.7746 2.7657 0.0816
H 1.2289 0.0360 -4.2928
H 2.6751 2.1554 -1.4305
H -1.9242 -0.3673 2.1246
H 0.5525 -0.5904 5.9453
H 2.8132 -1.1748 4.6861

Rotational constants (GHz): 0.550, 0.197, 0.166